## Enthalpies of isomers, calculated (gas phase, 298.15 K)

### C5H9FO (±0.3 kcal/mol)

isomer: relative enthalpy (kcal/mol)
CC(=O)[C@H](C)CF: 0.0
C[C@H](F)CCC=O: 1.4
C=C(C)[C@H](O)CF: 14.9
C=CC[C@H](O)CF: 16.6
C=C[C@H](O)CCF: 16.9

### C8H9N7O4 (±0.8 kcal/mol)

COC(=O)n1c(OCc2ncn[nH]2)nnc1C(N)=O: 0.0
COc1ncc(NC(=O)Nc2nnoc2CO)nn1: 48.7

### C6H3FN2S (±0.5 kcal/mol)

Fc1cccc2nsnc12: 0.0
Fc1ccc2nnsc2c1: 9.7